## Reaction enthalpies from bond strengths (calculated, gas phase, 298.15 K, bond dissociation enthalpies in kcal/mol, from a machine-learned potential, ±0.5 kcal/mol)

NCCNC(=O)CC=O + [H][H] -> CCN + NC(=O)CC=O; broken C-N in NCCNC(=O)CC=O 99.5, H-H in [H][H] 104.1; formed C-H in CCN 101.7, N-H in NC(=O)CC=O 114.3; ΔH 203.6 - 216.0 = -12.4 kcal/mol

NCCNC(=O)CCl + O -> O=C(O)CCl + NCCN; broken C-N in NCCNC(=O)CCl 99.4, O-H in O 118.6; formed C-O in O=C(O)CCl 107.3, N-H in NCCN 99.4; ΔH 218.0 - 206.7 = 11.3 kcal/mol

NCCNC(=O)CF + BrBr -> O=C(CF)NCBr + NCBr; broken C-C in NCCNC(=O)CF 77.8, Br-Br in BrBr 46.0; formed C-Br in O=C(CF)NCBr 63.9, C-Br in NCBr 68.1; ΔH 123.8 - 132.0 = -8.2 kcal/mol